## Bond strengths of COOc1cccc(C)c1, calculated (isolated molecules, 298.15 K, some bonds left out, from a machine-learned potential, ±0.5 kcal/mol)

| bond | radicals formed | bond dissociation enthalpy (kcal/mol) |
| --- | --- | --- |
| C-O | methyl radical, [CH3] + Cc1cccc(O[O])c1 | 67.7 |
| O-O | methoxy radical, C[O] + Cc1cccc([O])c1 | 17.1 |
| C-O | CO[O] + Cc1c[c]ccc1 | 82.6 |
| C-C | COOc1c[c]ccc1 + methyl radical, [CH3] | 103.2 |
| C-H | COOc1[c]ccc(C)c1 + hydrogen atom, [H] | 114.5 |
| C-H | COOc1c[c]cc(C)c1 + hydrogen atom, [H] | 112.5 |
| C-H | COOc1cc[c]c(C)c1 + hydrogen atom, [H] | 113.6 |
| C-H | [CH2]c1cccc(OOC)c1 + hydrogen atom, [H] | 89.5 |
| C-H | COOc1[c]c(C)ccc1 + hydrogen atom, [H] | 114.1 |